Reaction thermochemistry, calculated (gas phase, 298.15 K, ±3 kJ/mol):

reaction	type	heat of reaction (kJ/mol)	Gibbs energy of reaction (kJ/mol)	log10 K
SC=CC1CO1 + 1,3-butadiene (C=CC=C) = SC1CC=CCC1C1CO1	Diels-Alder reaction with 1,3-butadiene	-168.2	-103.5	18.1
SC=CC1CO1 + water (O) = OC(CS)C1CO1	addition of water to the C=C bond	-46.9	3.7	-0.6
SC=CC1CO1 + chlorine (ClCl) = SC=CC1(Cl)CO1 + hydrogen chloride (Cl)	chlorination of a saturated carbon	-125.7	-121.3	21.3
SC=CC1CO1 + hydrogen bromide (Br) = SCC(Br)C1CO1	addition of hydrogen bromide to the C=C bond	-69.5	-23.0	4.0
SC=CC1CO1 + hydrogen chloride (Cl) = SCC(Cl)C1CO1	addition of hydrogen chloride to the C=C bond	-59.8	-13.1	2.3
SC=CC1CO1 + water (O) = OCC(O)C=CS	opening of the epoxide with water	-92.7	-47.9	8.4
SC=CC1CO1 + hydrogen bromide (Br) = SC(Br)CC1CO1	addition of hydrogen bromide to the C=C bond	-61.1	-15.1	2.6
SC=CC1CO1 + chlorine (ClCl) = SC=CC1OC1Cl + hydrogen chloride (Cl)	chlorination of a saturated carbon	-124.8	-119.5	20.9
O=[N+]([O-])c1cc2cccc(C3CC3)c2[nH]1 + nitric acid (O[N+](=O)[O-]) = O=[N+]([O-])c1cc2c([N+](=O)[O-])ccc(C3CC3)c2[nH]1 + water (O)	nitration of the aromatic ring with nitric acid	-123.9	-117.8	20.6
O=[N+]([O-])c1cc2cccc(C3CC3)c2[nH]1 + chlorine (ClCl) = O=[N+]([O-])c1cc2cccc(C3CC3Cl)c2[nH]1 + hydrogen chloride (Cl)	chlorination of a saturated carbon	-118.1	-115.4	20.2
O=[N+]([O-])c1cc2cccc(C3CC3)c2[nH]1 + chlorine (ClCl) = O=[N+]([O-])c1cc2cccc(C3(Cl)CC3)c2[nH]1 + hydrogen chloride (Cl)	chlorination of a saturated carbon	-121.4	-117.5	20.6
O=[N+]([O-])c1cc2cccc(C3CC3)c2[nH]1 + hydrogen ([H][H]) = CCCc1cccc2cc([N+](=O)[O-])[nH]c12	opening of the three-membered ring with hydrogen	-149.4	-116.3	20.4
O=[N+]([O-])c1cc2cccc(C3CC3)c2[nH]1 + nitric acid (O[N+](=O)[O-]) = O=[N+]([O-])c1[nH]c2c(C3CC3)cccc2c1[N+](=O)[O-] + water (O)	nitration of the aromatic ring with nitric acid	-80.8	-75.2	13.2
O=[N+]([O-])c1cc2cccc(C3CC3)c2[nH]1 + 3 hydrogen ([H][H]) = Nc1cc2cccc(C3CC3)c2[nH]1 + 2 water (O)	reduction of the nitro group with hydrogen	-454.6	-442.3	77.5
O=[N+]([O-])c1cc2cccc(C3CC3)c2[nH]1 + chlorine (ClCl) = O=[N+]([O-])c1cc2cc(Cl)cc(C3CC3)c2[nH]1 + hydrogen chloride (Cl)	chlorination of the aromatic ring	-120.6	-118.7	20.8
O=[N+]([O-])c1cc2cccc(C3CC3)c2[nH]1 + hydrogen ([H][H]) = CC(C)c1cccc2cc([N+](=O)[O-])[nH]c12	opening of the three-membered ring with hydrogen	-149.6	-116.3	20.4
CC(C)(C)c1nccc(C=O)n1 + hydrogen cyanide (C#N) = CC(C)(C)c1nccc(C(O)C#N)n1	addition of hydrogen cyanide to the carbonyl group	-55.3	-7.3	1.3
CC(C)(C)c1nccc(C=O)n1 + hydrogen ([H][H]) = CC(C)(C)c1nccc(CO)n1	hydrogenation of the C=O bond	-80.8	-44.6	7.8
CC(C)(C)c1nccc(C=O)n1 + nitric acid (O[N+](=O)[O-]) = CC(C)(C)c1ncc([N+](=O)[O-])c(C=O)n1 + water (O)	nitration of the aromatic ring with nitric acid	-80.7	-75.5	13.2
CC(C)(C)c1nccc(C=O)n1 + methanol (CO) = COC(O)c1ccnc(C(C)(C)C)n1	addition of methanol to the carbonyl group	-51.5	2.7	-0.5
CC(C)(C)c1nccc(C=O)n1 + chlorine (ClCl) = CC(C)(C)c1ncc(Cl)c(C=O)n1 + hydrogen chloride (Cl)	chlorination of the aromatic ring	-98.8	-97.9	17.1
CC(C)(C)c1nccc(C=O)n1 + water (O) = CC(C)(C)c1nccc(C(O)O)n1	hydration of the carbonyl group	-30.3	17.7	-3.1
CC(C)(C)c1nccc(C=O)n1 + methylamine (CN) = CN=Cc1ccnc(C(C)(C)C)n1 + water (O)	imine formation with methylamine	-31.0	-25.7	4.5
C=CCC(C)(O)OC + methane (C) = C=CCC(O)OC + ethane (CC)	exchange of groups with methane	29.0	23.5	-4.1
C=CCC(C)(O)OC + hydrogen bromide (Br) = COC(C)(O)CC(C)Br	addition of hydrogen bromide to the C=C bond	-69.7	-23.5	4.1
C=CCC(C)(O)OC + hydrogen chloride (Cl) = COC(C)(O)CC(C)Cl	addition of hydrogen chloride to the C=C bond	-71.5	-24.9	4.4
C=CCC(C)(O)OC + hydrogen bromide (Br) = COC(C)(O)CCCBr	addition of hydrogen bromide to the C=C bond	-65.4	-20.9	3.7
C=CCC(C)(O)OC + hydrogen chloride (Cl) = COC(C)(O)CCCCl	addition of hydrogen chloride to the C=C bond	-57.4	-11.9	2.1
C=CCC(C)(O)OC + chlorine (ClCl) = C=CCC(O)(CCl)OC + hydrogen chloride (Cl)	chlorination of a saturated carbon	-113.6	-110.4	19.3
C=CCC(C)(O)OC + 1,3-butadiene (C=CC=C) = COC(C)(O)CC1CC=CCC1	Diels-Alder reaction with 1,3-butadiene	-153.8	-90.9	15.9
C=CCC(C)(O)OC + bromine (BrBr) = COC(C)(O)CC(Br)CBr	addition of bromine to the C=C bond	-114.9	-65.2	11.4